Conformers, computed (gas phase, atoms numbered as in the SMILES, hydrogens last, ±0.004 eV):

CC(=O)N[C@@]1(Br)N[C@@H]([Si](C)(C)CC(F)F)[C@@]2(C(F)F)CCC[C@H]2N1

conformer,shape,energy above the lowest (eV)
1,C1-C2-N4-C5 -5°; C2-N4-C5-Br6 -175°; N7-C8-Si9-C10 93°; C8-Si9-C12-C13 -71°; Si9-C12-C13-F14 -61°; N4 on C5 equatorial; Br6 on C5 axial; Si9 on C8 equatorial; C17 on C16 equatorial; C20 on C16 axial; C22 on C23 equatorial,0.000
2,C1-C2-N4-C5 -178°; C2-N4-C5-Br6 170°; N7-C8-Si9-C10 -57°; C8-Si9-C12-C13 -53°; Si9-C12-C13-F14 -57°; N4 on C5 equatorial; Br6 on C5 axial; Si9 on C8 equatorial; C17 on C16 equatorial; C20 on C16 axial; C22 on C23 equatorial; hydrogen bond N24-H···O3 2.13 Å,0.079

C#CC/C=C(/CCO)C1CC1

conformer,shape,energy above the lowest (eV)
1,C2-C3-C4-C5 117°; C4-C5-C6-C7 104°; C5-C6-C7-O8 -64°; C6-C7-O8-H20 47°; C4-C5-C9-C10 58°,0.000
2,C2-C3-C4-C5 88°; C4-C5-C6-C7 104°; C5-C6-C7-O8 -64°; C6-C7-O8-H20 50°; C4-C5-C9-C10 144°,0.010
3,C2-C3-C4-C5 -103°; C4-C5-C6-C7 -101°; C5-C6-C7-O8 59°; C6-C7-O8-H20 -46°; C4-C5-C9-C10 107°,0.018
4,C2-C3-C4-C5 -111°; C4-C5-C6-C7 125°; C5-C6-C7-O8 -54°; C6-C7-O8-H20 -51°; C4-C5-C9-C10 51°,0.039
5,C2-C3-C4-C5 -114°; C4-C5-C6-C7 114°; C5-C6-C7-O8 176°; C6-C7-O8-H20 62°; C4-C5-C9-C10 53°,0.053

C#CC/C=C(\CCO)C1CC1

conformer,shape,energy above the lowest (eV)
1,C2-C3-C4-C5 115°; C4-C5-C6-C7 -94°; C5-C6-C7-O8 66°; C6-C7-O8-H20 -58°; C4-C5-C9-C10 90°,0.000
2,C2-C3-C4-C5 -112°; C4-C5-C6-C7 91°; C5-C6-C7-O8 -70°; C6-C7-O8-H20 61°; C4-C5-C9-C10 97°,0.005
3,C2-C3-C4-C5 119°; C4-C5-C6-C7 96°; C5-C6-C7-O8 -62°; C6-C7-O8-H20 55°; C4-C5-C9-C10 96°,0.023
4,C2-C3-C4-C5 106°; C4-C5-C6-C7 100°; C5-C6-C7-O8 -60°; C6-C7-O8-H20 53°; C4-C5-C9-C10 -20°,0.027
5,C2-C3-C4-C5 -68°; C4-C5-C6-C7 107°; C5-C6-C7-O8 -178°; C6-C7-O8-H20 66°; C4-C5-C9-C10 -16°,0.080

C=CC[C@@H](C=C)C[C@@H](C=C)c1ccc(OC)cc1

conformer,shape,energy above the lowest (eV)
1,C1-C2-C3-C4 -12°; C2-C3-C4-C5 166°; C3-C4-C5-C6 -116°; C3-C4-C7-C8 171°; C4-C7-C8-C9 174°,0.000
2,C1-C2-C3-C4 -123°; C2-C3-C4-C5 59°; C3-C4-C5-C6 -123°; C3-C4-C7-C8 63°; C4-C7-C8-C9 59°,0.076
3,C1-C2-C3-C4 126°; C2-C3-C4-C5 176°; C3-C4-C5-C6 -124°; C3-C4-C7-C8 -51°; C4-C7-C8-C9 174°,0.082
4,C1-C2-C3-C4 115°; C2-C3-C4-C5 -69°; C3-C4-C5-C6 116°; C3-C4-C7-C8 163°; C4-C7-C8-C9 176°,0.086
5,C1-C2-C3-C4 117°; C2-C3-C4-C5 68°; C3-C4-C5-C6 15°; C3-C4-C7-C8 63°; C4-C7-C8-C9 57°,0.105

C=CC[C@@H](C=C)C[C@H](C=C)c1ccc(OC)cc1

conformer,shape,energy above the lowest (eV)
1,C1-C2-C3-C4 -116°; C2-C3-C4-C5 -62°; C3-C4-C5-C6 -113°; C3-C4-C7-C8 170°; C4-C7-C8-C9 -65°,0.000
2,C1-C2-C3-C4 -124°; C2-C3-C4-C5 61°; C3-C4-C5-C6 -126°; C3-C4-C7-C8 168°; C4-C7-C8-C9 -71°,0.004
3,C1-C2-C3-C4 115°; C2-C3-C4-C5 164°; C3-C4-C5-C6 115°; C3-C4-C7-C8 163°; C4-C7-C8-C9 -75°,0.013
4,C1-C2-C3-C4 114°; C2-C3-C4-C5 -71°; C3-C4-C5-C6 126°; C3-C4-C7-C8 57°; C4-C7-C8-C9 179°,0.024
5,C1-C2-C3-C4 131°; C2-C3-C4-C5 168°; C3-C4-C5-C6 6°; C3-C4-C7-C8 -81°; C4-C7-C8-C9 -169°,0.030

C#C/C(O)=C/C(=O)CC(C)(C)C

conformer,shape,energy above the lowest (eV)
1,C2-C3-O4-H14 180°; C3-C5-C6-O7 0°; C5-C6-C8-C9 95°; C6-C8-C9-C10 -60°; hydrogen bond O4-H···O7 1.64 Å,0.000
2,C2-C3-O4-H14 -180°; C3-C5-C6-O7 0°; C5-C6-C8-C9 -180°; C6-C8-C9-C10 -62°; hydrogen bond O4-H···O7 1.66 Å,0.029